Proton affinities (computed, gas phase, 298.15 K, machine-learned potential, ±2 kJ/mol):

**O=C1CC(F)C(=O)O1**

{"ion_formed": "O=C1CC(F)C(=[OH+])O1", "atom": "O", "proton_affinity_kj_per_mol": 758.5}
{"ion_formed": "O=C1OC(=[OH+])CC1F", "atom": "O", "proton_affinity_kj_per_mol": 758.1}

**O=C1CC(O)C(=O)O1**

{"ion_formed": "O=C1OC(=[OH+])CC1O", "atom": "O", "proton_affinity_kj_per_mol": 777.1}
{"ion_formed": "O=C1CC(O)C(=[OH+])O1", "atom": "O", "proton_affinity_kj_per_mol": 774.9}
{"ion_formed": "O=C1CC([OH2+])C(=O)O1", "atom": "O", "proton_affinity_kj_per_mol": 703.3}

**O=C1CC(OC(F)(F)F)C(=O)O1**

{"ion_formed": "O=C1OC(=[OH+])CC1OC(F)(F)F", "atom": "O", "proton_affinity_kj_per_mol": 756.5}
{"ion_formed": "O=C1CC(OC(F)(F)F)C(=[OH+])O1", "atom": "O", "proton_affinity_kj_per_mol": 756.3}
{"ion_formed": "O=C1CC([OH+]C(F)(F)F)C(=O)O1", "atom": "O", "proton_affinity_kj_per_mol": 655.0}

**O=C1CC(Oc2ccccc2)C(=O)O1**

{"ion_formed": "O=C1CC(Oc2ccccc2)C(=[OH+])O1", "atom": "O", "proton_affinity_kj_per_mol": 798.5}
{"ion_formed": "O=C1OC(=[OH+])CC1Oc1ccccc1", "atom": "O", "proton_affinity_kj_per_mol": 792.4}
{"ion_formed": "O=C1CC([OH+]c2ccccc2)C(=O)O1", "atom": "O", "proton_affinity_kj_per_mol": 753.7}